Reaction enthalpies from bond strengths (computed, gas phase, 298.15 K, bond dissociation enthalpies in kcal/mol, machine-learned potential, ±0.5 kcal/mol):

CC=CC(O)C(C)(C)C + OO → CC=CO + CC(C)(C)C(O)O; broken C-C in CC=CC(O)C(C)(C)C 98.1, O-O in OO 50.1; formed C-O in CC=CO 108.8, C-O in CC(C)(C)C(O)O 100.3; ΔH 148.2 - 209.1 = -60.9 kcal/mol